## Computed torsional profiles of SC1CCCC1 (gas phase, the rest relaxed at each angle, atoms numbered as in the SMILES, hydrogens last, ±0.4 kJ/mol)

H7-S1-C2-C3 angle (degrees)	energy (kJ/mol)
0	5
60	0
120	5
180	0
240	5
300	0